Calculated positions (Å), relaxed positions (Å), forces (kcal/mol/Å, ±0.2) and work on the way back, half of force times distance (kcal/mol), a distorted molecule. Atoms in the order of the SMILES, hydrogens last

CC(C)C#N:

{"atoms": ["C", "C", "C", "C", "N", "H", "H", "H", "H", "H", "H", "H"],
 "positions": [[0.613, -0.927, 0.863], [0.353, 0.289, -0.084], [-1.087, 0.8, -0.089], [0.759, -0.085, -1.444], [1.062, -0.397, -2.516], [1.56, -1.245, 0.874], [0.248, -0.603, 1.871], [-0.107, -1.725, 0.553], [1.017, 1.096, 0.229], [-1.767, 0.013, -0.411], [-1.203, 1.649, -0.759], [-1.367, 1.108, 0.917]],
 "relaxed_positions": [[0.529, -0.898, 0.861], [0.353, 0.289, -0.084], [-1.087, 0.8, -0.089], [0.759, -0.085, -1.444], [1.062, -0.397, -2.516], [1.56, -1.245, 0.874], [0.248, -0.603, 1.871], [-0.107, -1.725, 0.553], [1.017, 1.096, 0.229], [-1.767, 0.013, -0.411], [-1.203, 1.649, -0.759], [-1.367, 1.108, 0.917]],
 "forces": [[-130.9, 39.0, 3.7], [15.4, -10.4, 3.8], [1.3, -5.9, 4.4], [-0.4, 2.1, -0.8], [0.3, -0.5, -0.5], [79.5, -25.9, 0.1], [14.7, -8.3, -14.8], [19.7, 8.4, 4.9], [-0.1, 1.7, -1.1], [-0.3, 0.3, 0.1], [1.2, -0.5, 0.0], [-0.4, 0.1, 0.0]],
 "work": [[6.1], [0.0], [0.0], [0.0], [0.0], [0.0], [0.0], [0.0], [0.0], [0.0], [0.0], [0.0]]}

Sum of the work: 6.1 kcal/mol. Energy above the relaxed shape: 5.6 kcal/mol